## Calculated vibrations of NC[C@H]1CC[C@@H]1CN, C6H14N2 (isolated molecules, harmonic)

Vibrational wavenumbers, cm⁻¹: 93, 116, 160, 190, 218, 268, 306, 413, 436, 459, 470, 632, 752, 820, 860, 885, 937, 942, 954, 959, 1022, 1040, 1062, 1080, 1124, 1143, 1173, 1184, 1209, 1245, 1262, 1263, 1275, 1282, 1316, 1339, 1357, 1387, 1427, 1442, 1486, 1506, 1510, 1514, 1652, 1675, 2967, 2968, 3034, 3043, 3055, 3056, 3060, 3063, 3111, 3123, 3484, 3489, 3579, 3580
Zero-point energy: 127.9 kcal/mol
Entropy at 298.15 K (vibrations below 60 cm^-1 counted as 60): 374.9 J/(mol K)
Rotational constants (GHz): 2.218, 1.990, 1.123